Isomers (computed, gas phase, 298.15 K)

C5H10FN (±0.014 eV)

{"isomer": "CC(C)/C=N/CF", "relative_enthalpy_ev": 0.000}
{"isomer": "CN(C)/C=C/CF", "relative_enthalpy_ev": 0.605}

C12H22N2 (±0.01 eV)

{"isomer": "C1CC[C@]23CCCC[C@@H]2NCN[C@@H]3C1", "relative_enthalpy_ev": 0.000}
{"isomer": "C1CCC23CCCC[C@H]2NCN[C@@H]3C1", "relative_enthalpy_ev": 0.256}

C10H16N2 (±0.01 eV)

{"isomer": "N#C[C@H]1CCC[C@@H]2CNC[C@@H]2C1", "relative_enthalpy_ev": 0.000}
{"isomer": "N#C[C@H]1CCC[C@H]2CNC[C@H]2C1", "relative_enthalpy_ev": 0.016}
{"isomer": "N#C[C@H]1CCC[C@H]2CNC[C@@H]2C1", "relative_enthalpy_ev": 0.060}
{"isomer": "N#C[C@H]1CCC[C@@H]2CNC[C@H]2C1", "relative_enthalpy_ev": 0.073}

C10H9NOSi (±0.02 eV)

{"isomer": "C#C[SiH2]OCc1ccc(C#N)cc1", "relative_enthalpy_ev": 0.000}
{"isomer": "N#Cc1ccc(C(=C=O)C[SiH3])cc1", "relative_enthalpy_ev": 0.385}

C9H17NOSi (±0.01 eV)

{"isomer": "CC(=O)N/C=C\\C=C\\[Si](C)(C)C", "relative_enthalpy_ev": 0.000}
{"isomer": "CC(=O)N/C=C/C=C/[Si](C)(C)C", "relative_enthalpy_ev": 0.018}
{"isomer": "CC(=O)N/C=C/C=C\\[Si](C)(C)C", "relative_enthalpy_ev": 0.048}
{"isomer": "CC(=O)N/C=C\\C=C/[Si](C)(C)C", "relative_enthalpy_ev": 0.079}

C12H13N5O (±0.03 eV)

{"isomer": "CN(C)c1cncc(C(=O)Nc2cncnc2)c1", "relative_enthalpy_ev": 0.000}
{"isomer": "O=C(Nc1ccccc1)NC1Cc2nn[nH]c2C1", "relative_enthalpy_ev": 0.116}
{"isomer": "N#Cc1cc(N(CN)c2ccccc2NO)c[nH]1", "relative_enthalpy_ev": 1.841}

C10H18Si (±0.009 eV)

{"isomer": "C[Si](C)(C)/C=C/C=C/C1CC1", "relative_enthalpy_ev": 0.000}
{"isomer": "C[Si](C)(C)/C=C\\C=C\\C1CC1", "relative_enthalpy_ev": 0.067}
{"isomer": "C[Si](C)(C)/C=C/C=C\\C1CC1", "relative_enthalpy_ev": 0.069}
{"isomer": "C[Si](C)(C)/C=C\\C=C/C1CC1", "relative_enthalpy_ev": 0.159}

C5H10FNO (±0.016 eV)

{"isomer": "N[C@H]1CCC[C@H](F)O1", "relative_enthalpy_ev": 0.000}
{"isomer": "NC[C@H]1CO[C@H](F)C1", "relative_enthalpy_ev": 0.456}
{"isomer": "OCN1CC[C@H](F)C1", "relative_enthalpy_ev": 0.756}
{"isomer": "CON1CC[C@H](F)C1", "relative_enthalpy_ev": 2.326}
{"isomer": "OC[C@H]1CCN(F)C1", "relative_enthalpy_ev": 2.400}
{"isomer": "CO[C@H]1CCN(F)C1", "relative_enthalpy_ev": 2.782}